A relaxed molecule, calculated positions (Å). Atoms in the order of the SMILES, hydrogens last

O=C(Cc1ccc(Cl)cc1)OCB(O)O

Bonds of each atom but hydrogen, with their lengths:
O1: C2 1.208
C2: O1 1.208, C3 1.507, O11 1.335
C3: C2 1.507, C4 1.509, H16 1.087, H17 1.087
C4: C3 1.509, C5 1.393, C10 1.394
C5: C4 1.393, C6 1.389, H18 1.082
C6: C5 1.389, C7 1.388, H19 1.080
C7: C6 1.388, Cl8 1.731, C9 1.388
Cl8: C7 1.731
C9: C7 1.388, C10 1.389, H20 1.079
C10: C4 1.394, C9 1.389, H21 1.082
O11: C2 1.335, C12 1.446
C12: O11 1.446, B13 1.589, H22 1.091, H23 1.088
B13: C12 1.589, O14 1.359, O15 1.363
O14: B13 1.359, H24 0.959
O15: B13 1.363, H25 0.957

Double bond: O1=C2
Aromatic bonds: C4:C5, C4:C10, C5:C6, C6:C7, C7:C9, C9:C10

Angles: O1–C2–C3 125°, O1–C2–O11 123°, C3–C2–O11 112°, C2–C3–C4 110°, C3–C4–C5 121°, C3–C4–C10 120°, C5–C4–C10 119°, C4–C5–C6 121°, C5–C6–C7 119°, C6–C7–Cl8 119°, C6–C7–C9 121°, Cl8–C7–C9 119°, C7–C9–C10 119°, C4–C10–C9 121°, C2–O11–C12 113°, O11–C12–B13 112°, C12–B13–O14 118°, C12–B13–O15 123°, O14–B13–O15 119°

atom x y z
O1 -0.094 -1.490 -1.308
C2 0.539 -0.551 -0.887
C3 1.393 -0.575 0.354
C4 0.585 -0.097 1.536
C5 0.565 1.251 1.886
C6 -0.209 1.700 2.949
C7 -0.970 0.786 3.664
Cl8 -1.933 1.335 4.994
C9 -0.970 -0.562 3.332
C10 -0.192 -0.995 2.266
O11 0.521 0.656 -1.457
C12 -0.355 0.727 -2.605
B13 -0.064 -0.430 -3.655
O14 1.235 -0.715 -3.933
O15 -1.043 -1.044 -4.377
H16 2.258 0.066 0.203
H17 1.721 -1.600 0.506
H18 1.157 1.959 1.321
H19 -0.223 2.744 3.226
H20 -1.569 -1.256 3.901
H21 -0.191 -2.043 1.997
H22 -1.386 0.708 -2.249
H23 -0.161 1.709 -3.032
H24 1.314 -1.427 -4.570
H25 -1.928 -0.858 -4.063